Bond lengths and angles (computed, gas phase, atoms numbered as in the SMILES, hydrogens last)

**COC(=O)c1nc(C(C)C)co1**

bond: length (Å)
C1-O2: 1.433
O2-C3: 1.331
C3=O4: 1.203
C3-C5: 1.481
C5:N6: 1.294
N6:C7: 1.389
C7-C8: 1.493
C8-C9: 1.527
C8-C10: 1.527
C7:C11: 1.355
C11:O12: 1.362
O12:C5: 1.347

angle: value (degrees)
C1-O2-C3: 113.8
O2-C3-O4: 125.4
O2-C3-C5: 111.2
O4-C3-C5: 123.4
C3-C5-N6: 128.9
C3-C5-O12: 116.3
N6-C5-O12: 114.8
C5-N6-C7: 104.4
N6-C7-C8: 121.6
N6-C7-C11: 108.1
C8-C7-C11: 130.3
C7-C8-C9: 110.4
C7-C8-C10: 110.4
C9-C8-C10: 110.8

**COC(=O)c1nc(C(F)(F)F)co1**

bond: length (Å)
C1-O2: 1.436
O2-C3: 1.327
C3=O4: 1.202
C3-C5: 1.485
C5:N6: 1.293
N6:C7: 1.379
C7-C8: 1.488
C8-F9: 1.332
C8-F10: 1.338
C8-F11: 1.332
C7:C12: 1.353
C12:O13: 1.353
O13:C5: 1.352

angle: value (degrees)
C1-O2-C3: 114.0
O2-C3-O4: 126.1
O2-C3-C5: 110.9
O4-C3-C5: 123.0
C3-C5-N6: 128.9
C3-C5-O13: 116.3
N6-C5-O13: 114.7
C5-N6-C7: 103.6
N6-C7-C8: 121.9
N6-C7-C12: 109.7
C8-C7-C12: 128.4
C7-C8-F9: 111.8
C7-C8-F10: 110.0
C7-C8-F11: 111.7

**COC(=O)c1nc(Cc2ccccc2)co1**

bond: length (Å)
C1-O2: 1.433
O2-C3: 1.331
C3=O4: 1.203
C3-C5: 1.482
C5:N6: 1.294
N6:C7: 1.387
C7-C8: 1.493
C8-C9: 1.505
C9:C10: 1.394
C10:C11: 1.391
C11:C12: 1.391
C12:C13: 1.391
C13:C14: 1.391
C7:C15: 1.356
C15:O16: 1.362
O16:C5: 1.347
C14:C9: 1.394

angle: value (degrees)
C1-O2-C3: 113.9
O2-C3-O4: 125.4
O2-C3-C5: 111.1
O4-C3-C5: 123.4
C3-C5-N6: 128.8
C3-C5-O16: 116.3
N6-C5-O16: 114.8
C5-N6-C7: 104.3
N6-C7-C8: 121.8
N6-C7-C15: 108.4
C8-C7-C15: 129.8
C7-C8-C9: 112.0
C8-C9-C10: 120.5
C8-C9-C14: 120.6

**COC(=O)c1nc(OC(C)=O)co1**

bond: length (Å)
C1-O2: 1.434
O2-C3: 1.330
C3=O4: 1.203
C3-C5: 1.482
C5:N6: 1.296
N6:C7: 1.368
C7-O8: 1.361
O8-C9: 1.363
C9-C10: 1.495
C9=O11: 1.199
C7:C12: 1.360
C12:O13: 1.364
O13:C5: 1.342

angle: value (degrees)
C1-O2-C3: 113.9
O2-C3-O4: 125.7
O2-C3-C5: 111.0
O4-C3-C5: 123.3
C3-C5-N6: 128.5
C3-C5-O13: 116.6
N6-C5-O13: 114.8
C5-N6-C7: 103.5
N6-C7-O8: 116.5
N6-C7-C12: 110.4
O8-C7-C12: 133.1
C7-O8-C9: 118.9
O8-C9-C10: 109.9
O8-C9-O11: 123.3

**COc1coc(Br)n1**

bond: length (Å)
C1-O2: 1.427
O2-C3: 1.337
C3:C4: 1.355
C4:O5: 1.382
O5:C6: 1.334
C6-Br7: 1.848
C6:N8: 1.291
N8:C3: 1.384

angle: value (degrees)
C1-O2-C3: 115.3
O2-C3-C4: 126.9
O2-C3-N8: 123.0
C4-C3-N8: 110.1
C3-C4-O5: 106.7
C4-O5-C6: 104.0
O5-C6-Br7: 117.1
O5-C6-N8: 116.1
Br7-C6-N8: 126.9
C6-N8-C3: 103.1

**COc1coc(CN)n1**

bond: length (Å)
C1-O2: 1.417
O2-C3: 1.338
C3:C4: 1.355
C4:O5: 1.381
O5:C6: 1.347
C6-C7: 1.497
C7-N8: 1.448
C6:N9: 1.293
N9:C3: 1.379

angle: value (degrees)
C1-O2-C3: 113.2
O2-C3-C4: 131.3
O2-C3-N9: 118.6
C4-C3-N9: 110.1
C3-C4-O5: 106.6
C4-O5-C6: 104.6
O5-C6-C7: 117.6
O5-C6-N9: 114.8
C7-C6-N9: 127.6
C6-C7-N8: 114.6
C6-N9-C3: 104.0